Calculated positions (Å), molecules relaxed and distorted. Atoms in the order of the SMILES, hydrogens last

## C#CC[C@H](/C=C\C#N)OC=C

1.071 eV higher:
20
positions
C -2.348 -1.896 1.889
C -1.878 -0.683 1.603
C -1.338 0.625 1.248
C -0.254 0.522 0.175
C 0.932 -0.238 0.682
C 1.286 -1.469 0.301
C 0.579 -2.189 -0.713
N 0.026 -2.767 -1.552
O 0.112 1.864 -0.111
C 0.796 2.085 -1.268
C 1.150 1.201 -2.200
H -2.684 -2.745 2.088
H -0.919 1.116 2.128
H -2.130 1.268 0.863
H -0.672 0.045 -0.715
H 1.519 0.265 1.442
H 2.136 -1.969 0.740
H 1.029 3.136 -1.357
H 0.938 0.146 -2.149
H 1.676 1.569 -3.066

Relaxed:
20
positions
C -2.303 -1.781 1.861
C -1.878 -0.683 1.603
C -1.338 0.625 1.248
C -0.254 0.522 0.175
C 0.932 -0.238 0.682
C 1.286 -1.469 0.301
C 0.579 -2.189 -0.713
N 0.026 -2.767 -1.552
O 0.112 1.864 -0.111
C 0.796 2.085 -1.268
C 1.150 1.201 -2.200
H -2.684 -2.745 2.088
H -0.919 1.116 2.128
H -2.130 1.268 0.863
H -0.672 0.045 -0.715
H 1.519 0.265 1.442
H 2.136 -1.969 0.740
H 1.029 3.136 -1.357
H 0.938 0.146 -2.149
H 1.676 1.569 -3.066

## COC[C@H]1N[C@@H]1N

Relaxed:
17
positions
C -0.310 0.922 -2.537
O -0.014 0.225 -1.349
C -0.829 0.650 -0.280
C -0.486 -0.146 0.947
N -0.173 -1.582 0.824
C 0.879 -0.613 1.200
N 1.410 -0.638 2.523
H 0.342 0.532 -3.312
H -0.132 1.994 -2.419
H -1.352 0.769 -2.833
H -0.676 1.718 -0.085
H -1.885 0.503 -0.538
H -1.104 0.093 1.804
H -0.076 -1.796 -0.165
H 1.617 -0.393 0.441
H 2.113 -1.363 2.598
H 0.676 -0.878 3.178

0.947 eV higher:
17
positions
C -0.310 0.922 -2.537
O -0.014 0.225 -1.349
C -0.829 0.650 -0.280
C -0.486 -0.146 0.947
N -0.173 -1.582 0.824
C 0.879 -0.613 1.200
N 1.410 -0.638 2.523
H 0.342 0.532 -3.312
H -0.132 1.994 -2.419
H -1.664 0.723 -2.921
H -0.676 1.718 -0.085
H -1.885 0.503 -0.538
H -1.104 0.093 1.804
H -0.076 -1.796 -0.165
H 1.617 -0.393 0.441
H 2.113 -1.363 2.598
H 0.676 -0.878 3.178

## NC[C@H]([SiH3])CB(O)O

Relaxed:
20
positions
N -1.716 1.382 0.013
C -0.252 1.420 0.157
C 0.276 0.197 0.908
Si 2.150 0.131 0.779
C -0.344 -1.150 0.454
B -0.449 -1.377 -1.111
O -1.269 -0.627 -1.893
O 0.284 -2.375 -1.685
H -2.056 2.272 -0.329
H -2.150 1.234 0.917
H 0.092 2.322 0.672
H 0.161 1.449 -0.854
H 0.046 0.335 1.971
H 2.673 -0.951 1.635
H 2.743 1.417 1.208
H 2.535 -0.123 -0.624
H -1.360 -1.220 0.855
H 0.214 -1.973 0.906
H -1.701 0.059 -1.350
H 0.122 -2.422 -2.631

1.163 eV higher:
20
positions
N -1.706 1.363 -0.021
C -0.305 1.390 0.148
C 0.227 0.169 0.928
Si 2.188 0.142 0.769
C -0.389 -1.154 0.429
B -0.429 -1.378 -1.073
O -1.319 -0.594 -1.921
O 0.311 -2.393 -1.714
H -2.020 2.315 -0.307
H -2.135 1.152 0.915
H 0.064 2.372 0.684
H 0.151 1.446 -0.879
H 0.062 0.340 2.059
H 2.669 -0.971 1.614
H 2.716 1.430 1.144
H 2.509 -0.148 -0.564
H -1.380 -1.122 0.896
H 0.241 -2.074 0.937
H -1.747 -0.006 -1.388
H 0.129 -2.484 -2.637